**Computed bond lengths and angles (gas phase, atoms numbered as in the SMILES, hydrogens last)**

O=C(Nc1ncccn1)c1ccnnc1:

{"bond": "O1=C2", "length_angstrom": 1.213}
{"bond": "C2-N3", "length_angstrom": 1.383}
{"bond": "N3-C4", "length_angstrom": 1.389}
{"bond": "C4:N5", "length_angstrom": 1.336}
{"bond": "N5:C6", "length_angstrom": 1.331}
{"bond": "C6:C7", "length_angstrom": 1.388}
{"bond": "C7:C8", "length_angstrom": 1.385}
{"bond": "C8:N9", "length_angstrom": 1.334}
{"bond": "C2-C10", "length_angstrom": 1.491}
{"bond": "C10:C11", "length_angstrom": 1.375}
{"bond": "C11:C12", "length_angstrom": 1.393}
{"bond": "C12:N13", "length_angstrom": 1.330}
{"bond": "N13:N14", "length_angstrom": 1.336}
{"bond": "N14:C15", "length_angstrom": 1.327}
{"bond": "N9:C4", "length_angstrom": 1.329}
{"bond": "C15:C10", "length_angstrom": 1.397}

{"angle": "O1-C2-N3", "value_degrees": 120.0}
{"angle": "O1-C2-C10", "value_degrees": 120.6}
{"angle": "N3-C2-C10", "value_degrees": 119.2}
{"angle": "C2-N3-C4", "value_degrees": 130.1}
{"angle": "N3-C4-N5", "value_degrees": 113.9}
{"angle": "N3-C4-N9", "value_degrees": 118.7}
{"angle": "N5-C4-N9", "value_degrees": 127.4}
{"angle": "C4-N5-C6", "value_degrees": 115.5}
{"angle": "N5-C6-C7", "value_degrees": 122.6}
{"angle": "C6-C7-C8", "value_degrees": 116.3}
{"angle": "C7-C8-N9", "value_degrees": 122.6}
{"angle": "C8-N9-C4", "value_degrees": 115.6}
{"angle": "C2-C10-C11", "value_degrees": 119.8}
{"angle": "C2-C10-C15", "value_degrees": 123.1}

COCN[C@@H](S)C(=O)O:

{"bond": "C1-O2", "length_angstrom": 1.414}
{"bond": "O2-C3", "length_angstrom": 1.414}
{"bond": "C3-N4", "length_angstrom": 1.430}
{"bond": "N4-C5", "length_angstrom": 1.454}
{"bond": "C5-S6", "length_angstrom": 1.819}
{"bond": "C5-C7", "length_angstrom": 1.536}
{"bond": "C7=O8", "length_angstrom": 1.197}
{"bond": "C7-O9", "length_angstrom": 1.336}

{"angle": "C1-O2-C3", "value_degrees": 111.3}
{"angle": "O2-C3-N4", "value_degrees": 111.1}
{"angle": "C3-N4-C5", "value_degrees": 115.4}
{"angle": "N4-C5-S6", "value_degrees": 115.5}
{"angle": "N4-C5-C7", "value_degrees": 110.8}
{"angle": "S6-C5-C7", "value_degrees": 107.1}
{"angle": "C5-C7-O8", "value_degrees": 123.1}
{"angle": "C5-C7-O9", "value_degrees": 113.7}
{"angle": "O8-C7-O9", "value_degrees": 123.3}

CC(=O)CCCCCC(C)=O:

{"bond": "C1-C2", "length_angstrom": 1.505}
{"bond": "C2=O3", "length_angstrom": 1.213}
{"bond": "C2-C4", "length_angstrom": 1.516}
{"bond": "C4-C5", "length_angstrom": 1.519}
{"bond": "C5-C6", "length_angstrom": 1.528}
{"bond": "C6-C7", "length_angstrom": 1.526}
{"bond": "C7-C8", "length_angstrom": 1.522}
{"bond": "C8-C9", "length_angstrom": 1.516}
{"bond": "C9-C10", "length_angstrom": 1.504}
{"bond": "C9=O11", "length_angstrom": 1.212}

{"angle": "C1-C2-O3", "value_degrees": 121.6}
{"angle": "C1-C2-C4", "value_degrees": 116.5}
{"angle": "O3-C2-C4", "value_degrees": 121.9}
{"angle": "C2-C4-C5", "value_degrees": 112.7}
{"angle": "C4-C5-C6", "value_degrees": 111.9}
{"angle": "C5-C6-C7", "value_degrees": 113.5}
{"angle": "C6-C7-C8", "value_degrees": 112.3}
{"angle": "C7-C8-C9", "value_degrees": 113.3}
{"angle": "C8-C9-C10", "value_degrees": 116.1}
{"angle": "C8-C9-O11", "value_degrees": 121.9}
{"angle": "C10-C9-O11", "value_degrees": 122.0}

NCc1nccc(F)n1:

{"bond": "N1-C2", "length_angstrom": 1.450}
{"bond": "C2-C3", "length_angstrom": 1.510}
{"bond": "C3:N4", "length_angstrom": 1.331}
{"bond": "N4:C5", "length_angstrom": 1.338}
{"bond": "C5:C6", "length_angstrom": 1.382}
{"bond": "C6:C7", "length_angstrom": 1.386}
{"bond": "C7-F8", "length_angstrom": 1.327}
{"bond": "C7:N9", "length_angstrom": 1.306}
{"bond": "N9:C3", "length_angstrom": 1.342}

{"angle": "N1-C2-C3", "value_degrees": 116.2}
{"angle": "C2-C3-N4", "value_degrees": 117.4}
{"angle": "C2-C3-N9", "value_degrees": 116.9}
{"angle": "N4-C3-N9", "value_degrees": 125.7}
{"angle": "C3-N4-C5", "value_degrees": 116.3}
{"angle": "N4-C5-C6", "value_degrees": 122.9}
{"angle": "C5-C6-C7", "value_degrees": 114.5}
{"angle": "C6-C7-F8", "value_degrees": 118.9}
{"angle": "C6-C7-N9", "value_degrees": 124.7}
{"angle": "F8-C7-N9", "value_degrees": 116.3}
{"angle": "C7-N9-C3", "value_degrees": 115.8}

COC[C@@H](N)CCl:

{"bond": "C1-O2", "length_angstrom": 1.409}
{"bond": "O2-C3", "length_angstrom": 1.413}
{"bond": "C3-C4", "length_angstrom": 1.514}
{"bond": "C4-N5", "length_angstrom": 1.457}
{"bond": "C4-C6", "length_angstrom": 1.524}
{"bond": "C6-Cl7", "length_angstrom": 1.790}

{"angle": "C1-O2-C3", "value_degrees": 111.8}
{"angle": "O2-C3-C4", "value_degrees": 107.7}
{"angle": "C3-C4-N5", "value_degrees": 108.4}
{"angle": "C3-C4-C6", "value_degrees": 111.8}
{"angle": "N5-C4-C6", "value_degrees": 111.5}
{"angle": "C4-C6-Cl7", "value_degrees": 112.0}

CC(C)Oc1csnc1Cl:

{"bond": "C1-C2", "length_angstrom": 1.511}
{"bond": "C2-C3", "length_angstrom": 1.516}
{"bond": "C2-O4", "length_angstrom": 1.437}
{"bond": "O4-C5", "length_angstrom": 1.342}
{"bond": "C5:C6", "length_angstrom": 1.370}
{"bond": "C6:S7", "length_angstrom": 1.707}
{"bond": "S7:N8", "length_angstrom": 1.646}
{"bond": "N8:C9", "length_angstrom": 1.305}
{"bond": "C9-Cl10", "length_angstrom": 1.711}
{"bond": "C9:C5", "length_angstrom": 1.429}

{"angle": "C1-C2-C3", "value_degrees": 112.4}
{"angle": "C1-C2-O4", "value_degrees": 105.7}
{"angle": "C3-C2-O4", "value_degrees": 110.3}
{"angle": "C2-O4-C5", "value_degrees": 116.9}
{"angle": "O4-C5-C6", "value_degrees": 130.8}
{"angle": "O4-C5-C9", "value_degrees": 119.9}
{"angle": "C6-C5-C9", "value_degrees": 109.4}
{"angle": "C5-C6-S7", "value_degrees": 108.7}
{"angle": "C6-S7-N8", "value_degrees": 95.8}
{"angle": "S7-N8-C9", "value_degrees": 108.8}
{"angle": "N8-C9-Cl10", "value_degrees": 120.8}
{"angle": "N8-C9-C5", "value_degrees": 117.4}
{"angle": "Cl10-C9-C5", "value_degrees": 121.8}